Conformers of C=CC/C(Cc1ccc(C)cc1)=N\O (calculated, gas phase, atoms numbered as in the SMILES, hydrogens last, ±0.4 kJ/mol)

conformer: shape, ΔE (kJ/mol)
1: C1-C2-C3-C4 -114°; C2-C3-C4-C5 90°; C3-C4-C5-C6 66°; C4-C5-C6-C7 65°; C4-N13-O14-H29 -179°, 0.0
2: C1-C2-C3-C4 -114°; C2-C3-C4-C5 87°; C3-C4-C5-C6 64°; C4-C5-C6-C7 -115°; C4-N13-O14-H29 -178°, 0.0
3: C1-C2-C3-C4 113°; C2-C3-C4-C5 -105°; C3-C4-C5-C6 56°; C4-C5-C6-C7 69°; C4-N13-O14-H29 178°, 0.7
4: C1-C2-C3-C4 116°; C2-C3-C4-C5 -103°; C3-C4-C5-C6 58°; C4-C5-C6-C7 69°; C4-N13-O14-H29 177°, 0.8
5: C1-C2-C3-C4 11°; C2-C3-C4-C5 86°; C3-C4-C5-C6 68°; C4-C5-C6-C7 66°; C4-N13-O14-H29 -180°, 2.2